Bond strengths (calculated, isolated molecules, 298.15 K, some bonds left out, ±0.5 kcal/mol):

**CC(=O)c1nccnn1**

bond: radicals formed; bond dissociation enthalpy (kcal/mol)
- C-H: CC(=O)c1nc[c]nn1 + [H]; 109.5
- C-H: CC(=O)c1n[c]cnn1 + [H]; 105.3
- C-H: [CH2]C(=O)c1nccnn1 + [H]; 95.4
- C-C: C[C]=O + [c]1nccnn1; 92.0
- C-C: [CH3] + O=[C]c1nccnn1; 87.7

**OCC1C=CNC=C1**

- C-H: OCC1[C]=CNC=C1 + [H]; 113.3
- C-H: OCC1C=[C]NC=C1 + [H]; 112.3
- O-H: [O]CC1C=CNC=C1 + [H]; 105.5
- C-O: [OH] + [CH2]C1C=CNC=C1; 96.1
- C-H: O[CH]C1C=CNC=C1 + [H]; 94.5
- N-H: OCC1C=C[N]C=C1 + [H]; 82.6
- C-H: OC[C]1C=CNC=C1 + [H]; 72.3
- C-C: [CH2]O + [CH]1C=CNC=C1; 59.7

**CCCOCO**

- O-H: CCCOC[O] + [H]; 105.0
- C-H: [CH2]CCOCO + [H]; 101.5
- C-H: C[CH]COCO + [H]; 99.7
- C-O: [CH2]OCCC + [OH]; 97.5
- C-H: CCCO[CH]O + [H]; 96.2
- C-H: CC[CH]OCO + [H]; 96.1
- C-C: [CH3] + [CH2]COCO; 90.3
- C-O: CCC[O] + [CH2]O; 89.2
- C-C: [CH2]C + [CH2]OCO; 87.0
- C-O: [CH2]CC + [O]CO; 85.0

**COOC(=O)CC(C)=O**

- C-H: [CH2]C(=O)CC(=O)OOC + [H]; 96.6
- C-H: COOC(=O)[CH]C(C)=O + [H]; 93.1
- C-C: COOC(=O)C[C]=O + [CH3]; 85.8
- C-C: [CH2]C(=O)OOC + C[C]=O; 78.6
- C-O: CO[O] + CC(=O)C[C]=O; 77.6
- C-O: [CH3] + CC(=O)CC(=O)O[O]; 74.7
- O-O: C[O] + CC(=O)CC([O])=O; 37.8

**NC1CCCN1**

- N-H: [NH]C1CCCN1 + [H]; 99.6
- C-H: NC1[CH]CCN1 + [H]; 97.9
- C-H: NC1C[CH]CN1 + [H]; 97.7
- N-H: NC1CCC[N]1 + [H]; 92.5
- C-H: N[C]1CCCN1 + [H]; 90.5
- C-H: NC1CC[CH]N1 + [H]; 90.3
- C-N: [NH2] + [CH]1CCCN1; 81.4

**O=CC1CCCCC1O**

- O-H: [O]C1CCCCC1C=O + [H]; 107.9
- C-H: O=CC1CCC[CH]C1O + [H]; 100.2
- C-H: O=CC1C[CH]CCC1O + [H]; 99.6
- C-H: O=CC1[CH]CCCC1O + [H]; 99.1
- C-H: O=CC1CC[CH]CC1O + [H]; 99.1
- C-O: O=CC1[CH]CCCC1 + [OH]; 98.1
- C-H: O=CC1CCCC[C]1O + [H]; 93.9
- C-H: O=[C]C1CCCCC1O + [H]; 89.8
- C-H: O=C[C]1CCCCC1O + [H]; 88.9
- C-C: [CH]=O + OC1[CH]CCCC1; 85.3